Electron affinities of radicals (calculated, isolated molecules, 298.15 K, from a machine-learned potential, ±2 kJ/mol):

radical	anion	electron affinity (kJ/mol)
[CH2]C(=O)c1cc2cccc(OC)c2[nH]1	[CH2-]C(=O)c1cc2cccc(OC)c2[nH]1	217.3
COc1cccc2c1[N]C(C(C)=O)=C2	COc1cccc2cc(C(C)=O)[n-]c12	282.5
COc1cccc2c1[N]C(C(C)C)=C2	COc1cccc2cc(C(C)C)[n-]c12	245.0
COc1cccc2cc(C[NH])[nH]c12	COc1cccc2cc(C[NH-])[nH]c12	137.8
COc1cccc2c1[N]C(CN)=C2	COc1cccc2cc(CN)[n-]c12	244.6